# Enthalpies of isomers (calculated, isolated molecules, 298.15 K, ±2 kJ/mol)

## C5H10N2O3S

isomer: enthalpy above the lowest of these (kJ/mol)
- CSCOC(=O)[C@H](N)C(N)=O: 0.0
- COC(=O)NC(=S)NCCO: 2.5
- CSN[C@H](NC(C)=O)C(=O)O: 2.8
- CC(=O)NCOC(=O)[C@H](N)S: 5.0
- O=C(O)CNC(=S)NCCO: 12.7
- C=C(C)NC(=O)NS(C)(=O)=O: 51.0
- CS(=O)(=O)N1C[C@H](N)CC1=O: 55.6
- C=CCNC(=O)NS(C)(=O)=O: 74.2
- CS(=O)(=O)NC(=O)NC1CC1: 100.9
- CS(=O)(=O)[C@H]1CC(=O)N(N)C1: 130.7
- CC(=O)ONC(=S)NCCO: 175.4
- C=C([C@H]1CCNO1)S(N)(=O)=O: 300.4

## C9H17NO2

- CC(=O)CC(=O)NCC(C)(C)C: 0.0
- CC(=O)CNC(=O)CC(C)(C)C: 3.5
- CC(C)(C)/C=N/C(=O)CCCO: 95.5
- O=C(CC1CCC1)NCCCO: 108.0
- CC(C)(C)CNC(=O)C[C@H]1CO1: 120.7
- COCCC(=O)NCC1CCC1: 157.0

## C5H10NO2P

- CP(C)C(=O)CC(N)=O: 0.0
- CP(C)CC(=O)/N=C\O: 23.9
- CP(C)C/N=C/C(=O)O: 54.1
- CP(C)C(O)(O)CC#N: 65.1
- CP(C)CC(O)(O)C#N: 69.3
- CP(C)[C@H]1NC(=O)[C@H]1O: 99.8
- CP(C)C(=O)C(=O)CN: 100.4
- CP(C)/C=N/C(=O)CO: 105.8
- CC(=O)O/N=C/P(C)C: 183.9
- C=NOC(=O)CP(C)C: 192.6
- CP(C)/C=C/C[N+](=O)[O-]: 354.9
- O=[N+]([O-])C[P@H]C1CCC1: 404.6